Calculated geometry (isolated molecules, Å, at the energy minimum):

CO[C@@]12CCC[C@@H]1CN(C(=O)O[C@@H]1CCCC[C@@H]3S[C@@H]31)CCS2, C17H27NO3S2:

50
C17H27NO3S2
C -0.5650 2.6978 -1.5159
O -0.2621 1.3334 -1.2847
C 0.1878 0.6175 -2.4071
C 1.3827 1.2498 -3.1298
C 2.0190 0.0764 -3.8657
C 1.8941 -1.0985 -2.8790
C 0.7548 -0.7254 -1.9042
C -0.2407 -1.8679 -1.7431
N -1.5081 -1.5094 -1.1219
C -1.5894 -1.0993 0.1682
O -2.5728 -0.6085 0.6852
O -0.4289 -1.3366 0.8199
C -0.3559 -0.8041 2.1551
C -0.0961 0.6891 2.1167
C -0.4880 1.3881 3.4170
C 0.0795 0.7395 4.6822
C 1.5200 0.2602 4.4934
C 1.5881 -1.1468 3.9177
S 2.4405 -1.4654 2.3403
C 0.7011 -1.6416 2.8306
C -2.6436 -1.2427 -1.9832
C -2.5934 0.1380 -2.6145
S -1.1536 0.4399 -3.6689
H -1.2807 2.8134 -2.3322
H 0.3353 3.2685 -1.7504
H -0.9973 3.0734 -0.5925
H 1.1036 2.0769 -3.7799
H 2.0595 1.6234 -2.3564
H 3.0494 0.2765 -4.1532
H 1.4583 -0.1327 -4.7767
H 2.8236 -1.2426 -2.3304
H 1.6821 -2.0333 -3.3990
H 1.1689 -0.4948 -0.9218
H 0.2331 -2.6642 -1.1692
H -0.4887 -2.2651 -2.7270
H -1.3148 -0.9967 2.6422
H -0.6766 1.1049 1.2953
H 0.9557 0.8545 1.8778
H -0.1377 2.4210 3.3630
H -1.5766 1.4289 3.4870
H -0.5392 -0.1101 4.9825
H 0.0295 1.4566 5.5023
H 2.0403 0.2420 5.4508
H 2.0630 0.9592 3.8581
H 1.8165 -1.9049 4.6571
H 0.4101 -2.6824 2.9101
H -3.5461 -1.3267 -1.3805
H -2.6633 -2.0094 -2.7576
H -3.4528 0.2809 -3.2708
H -2.6250 0.8994 -1.8369

Rotational constants (GHz): 0.392, 0.153, 0.142

CO[C@@]12CCC[C@@H]1CN(C(=O)O[C@@H]1CCCC[C@H]3S[C@@H]13)CCS2, C17H27NO3S2:

50
C17H27NO3S2
C 1.9060 2.4306 -0.7404
O 0.7087 1.7391 -0.4300
C -0.4597 2.5192 -0.4509
C -0.6928 3.2840 -1.7583
C -2.1954 3.5432 -1.7603
C -2.8059 2.2664 -1.1503
C -1.6619 1.5577 -0.3924
C -2.1036 1.0966 0.9931
N -1.0274 0.7730 1.9169
C -0.1875 -0.2727 1.7148
O 0.8428 -0.4652 2.3275
O -0.6609 -1.0991 0.7541
C 0.2091 -2.1953 0.4286
C 1.3111 -1.7384 -0.5220
C 2.5328 -2.6549 -0.4989
C 2.3168 -4.0959 -0.9607
C 1.3256 -4.8871 -0.1003
C -0.1016 -4.5724 -0.4783
S -1.4026 -4.5437 0.7951
C -0.6658 -3.2303 -0.2159
C -0.6129 1.7849 2.8694
C 0.2888 2.8422 2.2565
S -0.4538 3.7817 0.9001
H 1.9243 2.7390 -1.7871
H 2.7170 1.7309 -0.5579
H 2.0301 3.3116 -0.1078
H -0.0932 4.1889 -1.8377
H -0.4200 2.6099 -2.5750
H -2.5776 3.7577 -2.7564
H -2.4188 4.4046 -1.1314
H -3.2055 1.6152 -1.9264
H -3.6317 2.5076 -0.4805
H -1.3327 0.6818 -0.9534
H -2.7608 0.2340 0.8831
H -2.6766 1.8942 1.4647
H 0.6434 -2.5720 1.3523
H 0.9046 -1.6589 -1.5350
H 1.6139 -0.7366 -0.2192
H 2.9282 -2.6689 0.5209
H 3.3065 -2.2048 -1.1239
H 1.9808 -4.1064 -2.0024
H 3.2818 -4.6054 -0.9436
H 1.4858 -5.9579 -0.2292
H 1.4899 -4.6696 0.9558
H -0.4303 -5.0375 -1.4003
H -1.3357 -2.8263 -0.9664
H -1.5120 2.2474 3.2762
H -0.0774 1.2859 3.6750
H 1.2086 2.3796 1.9029
H 0.5474 3.5922 3.0051

Rotational constants (GHz): 0.419, 0.133, 0.130

CO[C@@]12CCC[C@@H]1SCS2, C7H12OS2:

22
C7H12OS2
C -2.2750 -1.0504 -1.0055
O -1.6646 -0.2798 0.0132
C -0.2578 -0.2245 -0.0536
C 0.2999 0.3320 -1.3728
C 1.5413 1.1027 -0.9372
C 1.0565 1.8323 0.3143
C 0.1798 0.7990 1.0381
S 1.0816 0.0005 2.3951
C 0.4507 -1.6488 2.0532
S 0.5104 -1.8501 0.2678
H -1.8961 -2.0738 -0.9993
H -2.1108 -0.6096 -1.9910
H -3.3389 -1.0549 -0.7895
H -0.4412 1.0222 -1.7837
H 0.4984 -0.4432 -2.1117
H 1.9147 1.7756 -1.7068
H 2.3356 0.4028 -0.6757
H 0.4400 2.6857 0.0264
H 1.8664 2.1995 0.9422
H -0.7316 1.2362 1.4385
H 1.1062 -2.3817 2.5176
H -0.5656 -1.7716 2.4204

Rotational constants (GHz): 1.292, 1.060, 0.786